Electron affinities of radicals (computed, isolated molecules, 298.15 K, machine-learned potential, ±2 kJ/mol):

| radical | anion | electron affinity (kJ/mol) |
| --- | --- | --- |
| N#Cc1ccc([O])cc1 | N#Cc1ccc([O-])cc1 | 299 |